**Bonds broken and formed (calculated, isolated molecules, 298.15 K, bond dissociation enthalpies in kcal/mol, machine-learned potential, ±0.6 kcal/mol)**

CC(CCS)[N+](=O)[O-] + hydrogen bromide (Br) → CC(CCBr)[N+](=O)[O-] + hydrogen sulfide (S)
Broken: C-S in CC(CCS)[N+](=O)[O-] 75.6, Br-H in hydrogen bromide (Br) 87.2
Formed: C-Br in CC(CCBr)[N+](=O)[O-] 71.0, S-H in hydrogen sulfide (S) 90.9
ΔH = 162.8 - 161.9 = 0.9 kcal/mol

CC(CC[N+](=O)[O-])Cc1ccccc1 + chlorine (ClCl) → hydrogen chloride (Cl) + CC(CC[N+](=O)[O-])Cc1cccc(Cl)c1
Broken: H-C in CC(CC[N+](=O)[O-])Cc1ccccc1 112.6, Cl-Cl in chlorine (ClCl) 57.8
Formed: H-Cl in hydrogen chloride (Cl) 103.0, C-Cl in CC(CC[N+](=O)[O-])Cc1cccc(Cl)c1 96.8
ΔH = 170.4 - 199.8 = -29.4 kcal/mol